## Computed isomers (gas phase, 298.15 K)

### C7H11Cl (±0.18 kcal/mol)

isomer	ΔH relative to the lowest isomer listed (kcal/mol)
CC[C@H]1C[C@@H]1/C=C\Cl	0.0
CC[C@H]1C[C@H]1/C=C\Cl	1.0
CC[C@H]1C[C@H]1/C=C/Cl	1.7
CC[C@H]1C[C@@H]1/C=C/Cl	1.8

### C13H12F3N5O (±0.9 kcal/mol)

isomer	ΔH relative to the lowest isomer listed (kcal/mol)
C[C@](CCc1ccncn1)(OC(F)(F)F)c1nccn1C#N	0.0
CC(C)n1nc(C(F)(F)F)nc1/C=C/c1nnccc1C=O	24.5